Conformers of O=[N+]([O-])[C@@H]1N[C@@H](Cl)c2oncc2[C@@H]1O, computed (gas phase, atoms numbered as in the SMILES, hydrogens last, ±0.4 kJ/mol)

| conformer | shape | ΔE (kJ/mol) |
| --- | --- | --- |
| 1 | O1-N2-C4-N5 155°; C12-C13-O14-H20 167°; hydrogen bond O14-H···O1 2.26 Å | 0.00 |
| 2 | O1-N2-C4-N5 -18°; C12-C13-O14-H20 -74°; hydrogen bond O14-H···O3 1.92 Å | 6.63 |
| 3 | O1-N2-C4-N5 12°; C12-C13-O14-H20 161° | 12.67 |
| 4 | O1-N2-C4-N5 -151°; C12-C13-O14-H20 -169° | 14.28 |